# Computed conformers (gas phase, atoms numbered as in the SMILES, hydrogens last, ±0.4 kJ/mol)

## C=C(C#N)CO/C=C\C(C)C

conformer	shape	ΔE (kJ/mol)
1	C1-C2-C5-O6 3°; C2-C5-O6-C7 80°; C5-O6-C7-C8 -162°; C7-C8-C9-C10 125°	0.00
2	C1-C2-C5-O6 129°; C2-C5-O6-C7 -67°; C5-O6-C7-C8 141°; C7-C8-C9-C10 -124°	2.83
3	C1-C2-C5-O6 -127°; C2-C5-O6-C7 68°; C5-O6-C7-C8 -139°; C7-C8-C9-C10 120°	2.90
4	C1-C2-C5-O6 1°; C2-C5-O6-C7 -179°; C5-O6-C7-C8 -165°; C7-C8-C9-C10 -121°	2.92
5	C1-C2-C5-O6 -115°; C2-C5-O6-C7 -91°; C5-O6-C7-C8 153°; C7-C8-C9-C10 -116°	7.63

## C=C(C#N)CO/C=C/C(N)=O

conformer	shape	ΔE (kJ/mol)
1	C1-C2-C5-O6 0°; C2-C5-O6-C7 -180°; C5-O6-C7-C8 0°; C7-C8-C9-N10 179°; C8-C9-N10-H18 177°	0.00
2	C1-C2-C5-O6 -8°; C2-C5-O6-C7 -80°; C5-O6-C7-C8 4°; C7-C8-C9-N10 -179°; C8-C9-N10-H18 180°	1.36
3	C1-C2-C5-O6 -1°; C2-C5-O6-C7 -81°; C5-O6-C7-C8 176°; C7-C8-C9-N10 -179°; C8-C9-N10-H18 13°	4.36
4	C1-C2-C5-O6 -118°; C2-C5-O6-C7 -178°; C5-O6-C7-C8 -1°; C7-C8-C9-N10 -179°; C8-C9-N10-H18 172°	5.09
5	C1-C2-C5-O6 -118°; C2-C5-O6-C7 73°; C5-O6-C7-C8 -172°; C7-C8-C9-N10 -178°; C8-C9-N10-H18 11°	6.93

## C=C(C#N)CO/C=C\[C@H]1CO1

conformer	shape	ΔE (kJ/mol)
1	C1-C2-C5-O6 -3°; C2-C5-O6-C7 -80°; C5-O6-C7-C8 161°; C7-C8-C9-C10 155°	0.00
2	C1-C2-C5-O6 -2°; C2-C5-O6-C7 172°; C5-O6-C7-C8 157°; C7-C8-C9-C10 148°	3.81
3	C1-C2-C5-O6 119°; C2-C5-O6-C7 167°; C5-O6-C7-C8 160°; C7-C8-C9-C10 149°	7.11
4	C1-C2-C5-O6 -121°; C2-C5-O6-C7 179°; C5-O6-C7-C8 158°; C7-C8-C9-C10 145°	8.54

## C=C(C#N)CO/C=C/CF

conformer	shape	ΔE (kJ/mol)
1	C1-C2-C5-O6 118°; C2-C5-O6-C7 177°; C5-O6-C7-C8 1°; C7-C8-C9-F10 -113°	0.00
2	C1-C2-C5-O6 0°; C2-C5-O6-C7 -180°; C5-O6-C7-C8 0°; C7-C8-C9-F10 0°	1.84
3	C1-C2-C5-O6 3°; C2-C5-O6-C7 79°; C5-O6-C7-C8 -170°; C7-C8-C9-F10 -113°	2.20
4	C1-C2-C5-O6 -135°; C2-C5-O6-C7 75°; C5-O6-C7-C8 0°; C7-C8-C9-F10 -112°	2.55

## C=C(C)C(=C)CO/C=C\C

conformer	shape	ΔE (kJ/mol)
1	C1-C2-C4-C5 -177°; C2-C4-C6-O7 177°; C4-C6-O7-C8 -79°; C6-O7-C8-C9 174°	0.00
2	C1-C2-C4-C5 -180°; C2-C4-C6-O7 -63°; C4-C6-O7-C8 -68°; C6-O7-C8-C9 157°	0.26
3	C1-C2-C4-C5 179°; C2-C4-C6-O7 -179°; C4-C6-O7-C8 -179°; C6-O7-C8-C9 -167°	2.55
4	C1-C2-C4-C5 -180°; C2-C4-C6-O7 67°; C4-C6-O7-C8 -176°; C6-O7-C8-C9 162°	3.63

## C=C(C)C(=C)CO/C=C/C#N

conformer	shape	ΔE (kJ/mol)
1	C1-C2-C4-C5 -179°; C2-C4-C6-O7 69°; C4-C6-O7-C8 -179°; C6-O7-C8-C9 0°	0.00
2	C1-C2-C4-C5 173°; C2-C4-C6-O7 -55°; C4-C6-O7-C8 -74°; C6-O7-C8-C9 0°	1.92
3	C1-C2-C4-C5 -179°; C2-C4-C6-O7 -65°; C4-C6-O7-C8 -67°; C6-O7-C8-C9 176°	2.29
4	C1-C2-C4-C5 -47°; C2-C4-C6-O7 -46°; C4-C6-O7-C8 -73°; C6-O7-C8-C9 -1°	6.48
5	C1-C2-C4-C5 179°; C2-C4-C6-O7 -178°; C4-C6-O7-C8 -179°; C6-O7-C8-C9 -177°	6.96